Calculated bond strengths (isolated molecules, 298.15 K, ±2 kJ/mol):

BrCSCC1CC1:

bond	radicals formed	bond dissociation enthalpy (kJ/mol)
C-Br	bromine atom, [Br] + [CH2]SCC1CC1	267.3
C-S	[CH2]Br + [S]CC1CC1	310.0
C-S	[S]CBr + [CH2]C1CC1	310.1
C-C	[CH2]SCBr + [CH]1CC1	392.1
C-H	Br[CH]SCC1CC1 + hydrogen atom, [H]	392.0
C-H	BrCS[CH]C1CC1 + hydrogen atom, [H]	392.7
C-H	BrCSC[C]1CC1 + hydrogen atom, [H]	449.4
C-H	BrCSCC1[CH]C1 + hydrogen atom, [H]	455.4

Cc1ccc(Cc2cccc(C3CC3)c2)cc1:

bond	radicals formed	bond dissociation enthalpy (kJ/mol)
C-C	methyl radical, [CH3] + [c]1ccc(Cc2cccc(C3CC3)c2)cc1	431.9
C-C	Cc1cc[c]cc1 + [CH2]c1cccc(C2CC2)c1	380.8
C-C	[CH2]c1ccc(C)cc1 + [c]1cccc(C2CC2)c1	378.6
C-C	Cc1ccc(Cc2c[c]ccc2)cc1 + [CH]1CC1	471.2
C-H	[CH2]c1ccc(Cc2cccc(C3CC3)c2)cc1 + hydrogen atom, [H]	373.1
C-H	Cc1[c]cc(Cc2cccc(C3CC3)c2)cc1 + hydrogen atom, [H]	470.0
C-H	Cc1c[c]c(Cc2cccc(C3CC3)c2)cc1 + hydrogen atom, [H]	471.9
C-H	Cc1ccc([CH]c2cccc(C3CC3)c2)cc1 + hydrogen atom, [H]	351.6
C-H	Cc1ccc(Cc2[c]ccc(C3CC3)c2)cc1 + hydrogen atom, [H]	472.7
C-H	Cc1ccc(Cc2c[c]cc(C3CC3)c2)cc1 + hydrogen atom, [H]	470.0
C-H	Cc1ccc(Cc2cc[c]c(C3CC3)c2)cc1 + hydrogen atom, [H]	471.1
C-H	Cc1ccc(Cc2cccc([C]3CC3)c2)cc1 + hydrogen atom, [H]	409.3
C-H	Cc1ccc(Cc2cccc(C3[CH]C3)c2)cc1 + hydrogen atom, [H]	452.3
C-H	Cc1ccc(Cc2[c]c(C3CC3)ccc2)cc1 + hydrogen atom, [H]	470.0

COC(=O)c1cc(Cc2ccccc2)no1:

bond	radicals formed	bond dissociation enthalpy (kJ/mol)
C-O	methyl radical, [CH3] + [O]C(=O)c1cc(Cc2ccccc2)no1	376.2
C-O	methoxy radical, C[O] + O=[C]c1cc(Cc2ccccc2)no1	423.2
C-C	CO[C]=O + [c]1cc(Cc2ccccc2)no1	459.5
C-C	COC(=O)c1c[c]no1 + benzyl radical, [CH2]c1ccccc1	409.8
C-C	[CH2]c1cc(C(=O)OC)on1 + phenyl radical, [c]1ccccc1	394.7
C-H	[CH2]OC(=O)c1cc(Cc2ccccc2)no1 + hydrogen atom, [H]	416.9
C-H	COC(=O)c1[c]c(Cc2ccccc2)no1 + hydrogen atom, [H]	512.2
C-H	COC(=O)c1cc([CH]c2ccccc2)no1 + hydrogen atom, [H]	354.1
C-H	COC(=O)c1cc(Cc2[c]cccc2)no1 + hydrogen atom, [H]	471.5
C-H	COC(=O)c1cc(Cc2c[c]ccc2)no1 + hydrogen atom, [H]	471.6
C-H	COC(=O)c1cc(Cc2cc[c]cc2)no1 + hydrogen atom, [H]	472.9

CCN1C(C(=O)Oc2cc3c(Cl)cccc3cc2C)C1C(C)(C)C:

bond	radicals formed	bond dissociation enthalpy (kJ/mol)
C-C	methyl radical, [CH3] + [CH2]N1C(C(=O)Oc2cc3c(Cl)cccc3cc2C)C1C(C)(C)C	364.7
C-N	ethyl radical, [CH2]C + Cc1cc2cccc(Cl)c2cc1OC(=O)C1[N]C1C(C)(C)C	334.7
C-C	CCN1[CH]C1C(C)(C)C + Cc1cc2cccc(Cl)c2cc1O[C]=O	406.7
C-O	CCN1C([C]=O)C1C(C)(C)C + Cc1cc2cccc(Cl)c2cc1[O]	310.6
C-O	CCN1C(C([O])=O)C1C(C)(C)C + Cc1[c]cc2c(Cl)cccc2c1	424.3
C-Cl	CCN1C(C(=O)Oc2cc3[c]cccc3cc2C)C1C(C)(C)C + chlorine atom, [Cl]	407.4
C-C	CCN1C(C(=O)Oc2[c]cc3cccc(Cl)c3c2)C1C(C)(C)C + methyl radical, [CH3]	444.0
C-C	CCN1[CH]C1C(=O)Oc1cc2c(Cl)cccc2cc1C + tert-butyl radical, C[C](C)C	391.4
C-C	CCN1C([C](C)C)C1C(=O)Oc1cc2c(Cl)cccc2cc1C + methyl radical, [CH3]	359.2
C-H	[CH2]CN1C(C(=O)Oc2cc3c(Cl)cccc3cc2C)C1C(C)(C)C + hydrogen atom, [H]	425.8
C-H	C[CH]N1C(C(=O)Oc2cc3c(Cl)cccc3cc2C)C1C(C)(C)C + hydrogen atom, [H]	396.8
C-H	CCN1[C](C(=O)Oc2cc3c(Cl)cccc3cc2C)C1C(C)(C)C + hydrogen atom, [H]	411.0
C-H	CCN1C(C(=O)Oc2[c]c3c(Cl)cccc3cc2C)C1C(C)(C)C + hydrogen atom, [H]	483.7
C-H	CCN1C(C(=O)Oc2cc3c(Cl)[c]ccc3cc2C)C1C(C)(C)C + hydrogen atom, [H]	478.8
C-H	CCN1C(C(=O)Oc2cc3c(Cl)c[c]cc3cc2C)C1C(C)(C)C + hydrogen atom, [H]	473.0
C-H	CCN1C(C(=O)Oc2cc3c(Cl)cc[c]c3cc2C)C1C(C)(C)C + hydrogen atom, [H]	475.7
C-H	CCN1C(C(=O)Oc2cc3c(Cl)cccc3[c]c2C)C1C(C)(C)C + hydrogen atom, [H]	474.5
C-H	[CH2]c1cc2cccc(Cl)c2cc1OC(=O)C1C(C(C)(C)C)N1CC + hydrogen atom, [H]	377.1
C-H	CCN1[C](C(C)(C)C)C1C(=O)Oc1cc2c(Cl)cccc2cc1C + hydrogen atom, [H]	435.3
C-H	[CH2]C(C)(C)C1C(C(=O)Oc2cc3c(Cl)cccc3cc2C)N1CC + hydrogen atom, [H]	426.7

C1CC2CC2CCN1:

bond	radicals formed	bond dissociation enthalpy (kJ/mol)
C-H	[CH]1CC2CC2CCN1 + hydrogen atom, [H]	383.0
C-H	[CH]1CNCCC2CC12 + hydrogen atom, [H]	400.0
C-H	C1C[C]2CC2CCN1 + hydrogen atom, [H]	436.4
C-H	[CH]1C2CCNCCC12 + hydrogen atom, [H]	450.9
N-H	C1CC2CC2CC[N]1 + hydrogen atom, [H]	395.1

CC(C)c1nc([N+](=O)[O-])co1:

bond	radicals formed	bond dissociation enthalpy (kJ/mol)
C-C	methyl radical, [CH3] + C[CH]c1nc([N+](=O)[O-])co1	320.5
C-C	isopropyl radical, C[CH]C + O=[N+]([O-])c1co[c]n1	475.8
C-H	[CH2]C(C)c1nc([N+](=O)[O-])co1 + hydrogen atom, [H]	430.2
C-H	C[C](C)c1nc([N+](=O)[O-])co1 + hydrogen atom, [H]	352.7
C-H	CC(C)c1nc([N+](=O)[O-])[c]o1 + hydrogen atom, [H]	516.1
C-N	CC(C)c1n[c]co1 + O=[N+][O-]	311.4

C[Si](C)(C)c1ccc(C(=O)O)[nH]1:

bond	radicals formed	bond dissociation enthalpy (kJ/mol)
C-Si	methyl radical, [CH3] + C[Si](C)c1ccc(C(=O)O)[nH]1	382.6
C-Si	C[Si](C)C + O=C(O)c1cc[c][nH]1	472.6
C-C	C[Si](C)(C)c1cc[c][nH]1 + O=[C]O	490.4
C-O	C[Si](C)(C)c1ccc([C]=O)[nH]1 + hydroxyl radical, [OH]	459.3
C-H	[CH2][Si](C)(C)c1ccc(C(=O)O)[nH]1 + hydrogen atom, [H]	422.7
C-H	C[Si](C)(C)c1[c]cc(C(=O)O)[nH]1 + hydrogen atom, [H]	496.4
C-H	C[Si](C)(C)c1c[c]c(C(=O)O)[nH]1 + hydrogen atom, [H]	501.6
O-H	C[Si](C)(C)c1ccc(C([O])=O)[nH]1 + hydrogen atom, [H]	464.3
N-H	C[Si](C)(C)C1=CC=C(C(=O)O)[N]1 + hydrogen atom, [H]	427.1

c1ccc(CCCc2c[nH]cn2)nc1:

bond	radicals formed	bond dissociation enthalpy (kJ/mol)
C-C	[c]1ccccn1 + [CH2]CCc1c[nH]cn1	420.6
C-C	[CH2]c1ccccn1 + [CH2]Cc1c[nH]cn1	337.3
C-C	[CH2]Cc1ccccn1 + [CH2]c1c[nH]cn1	337.0
C-C	[CH2]CCc1ccccn1 + [c]1c[nH]cn1	461.2
C-H	[c]1ccc(CCCc2c[nH]cn2)nc1 + hydrogen atom, [H]	473.4
C-H	[c]1ccnc(CCCc2c[nH]cn2)c1 + hydrogen atom, [H]	466.4
C-H	[c]1cccnc1CCCc1c[nH]cn1 + hydrogen atom, [H]	472.1
C-H	[CH](CCc1c[nH]cn1)c1ccccn1 + hydrogen atom, [H]	375.6
C-H	[CH](Cc1ccccn1)Cc1c[nH]cn1 + hydrogen atom, [H]	417.6
C-H	[CH](CCc1ccccn1)c1c[nH]cn1 + hydrogen atom, [H]	378.6
C-H	[c]1[nH]cnc1CCCc1ccccn1 + hydrogen atom, [H]	503.5
N-H	C1=NC(CCCc2ccccn2)=C[N]1 + hydrogen atom, [H]	388.5
C-H	[c]1nc(CCCc2ccccn2)c[nH]1 + hydrogen atom, [H]	487.6
C-H	[c]1cccc(CCCc2c[nH]cn2)n1 + hydrogen atom, [H]	446.1